## Isomers, calculated (gas phase, 298.15 K)

### C9H8F3NO4S (±0.8 kcal/mol)

isomer: enthalpy above the lowest of these (kcal/mol)
O=C(O)c1cccc(S(=O)(=O)NCC(F)(F)F)c1: 0.0
CC(=O)c1cc(S(N)(=O)=O)ccc1OC(F)(F)F: 15.5
CC(=O)O/N=C(\C(=O)C=O)[C@H]1C[C@@H](C(F)(F)F)S1: 70.7

### C7H14F2N2O4S (±0.7 kcal/mol)

NS(=O)(=O)[C@H]1CCC[C@](O)(COC(F)F)N1: 0.0
COC(F)(F)[C@H]1N[C@@H](S(N)(=O)=O)CC[C@H]1O: 6.1

### C12H13NO2 (±0.2 kcal/mol)

NC(=O)/C=C\[C@H](C=O)Cc1ccccc1: 0.0
NC(=O)/C=C/[C@H](C=O)Cc1ccccc1: 1.0

### C7H8N2O (±0.2 kcal/mol)

Nc1ccccc1/C=N/O: 0.0
Nc1ccccc1/C=N\O: 4.5